Computed enthalpies of isomers (gas phase, 298.15 K)

C12H14O2 (±0.2 kcal/mol):

isomer: ΔH relative to the lowest isomer listed (kcal/mol)
C=C[C@@H](O/C=C\c1ccco1)C(=C)C: 0.0
C=C[C@@H](O/C=C/c1ccco1)C(=C)C: 0.9

C10H10N8O (±0.8 kcal/mol):

CC(=O)c1cnc(CNc2ncc3n[nH]nc3n2)[nH]1: 0.0
CN(c1cccc2[nH]nnc12)c1cnnn1C(N)=O: 26.5
c1cc(CNCOc2nnn[nH]2)c2ncnnc2c1: 52.5
c1nnc2c(NCCOc3cnc[nH]3)nncc2n1: 52.8